Vibrations, computed (gas phase, harmonic):

**COC(=O)[C@@]1(CN)Cc2c(CCO)ccnc21, C12H16N2O3**

Harmonic vibrations (cm^-1): 22, 37, 44, 73, 94, 114, 132, 151, 159, 182, 201, 239, 275, 293, 311, 319, 340, 342, 349, 432, 434, 486, 510, 541, 575, 640, 689, 704, 774, 788, 826, 842, 862, 873, 897, 905, 924, 956, 985, 1006, 1024, 1063, 1075, 1088, 1089, 1100, 1120, 1169, 1186, 1194, 1210, 1214, 1219, 1231, 1240, 1271, 1286, 1321, 1351, 1359, 1366, 1390, 1415, 1423, 1428, 1470, 1480, 1483, 1496, 1504, 1509, 1510, 1518, 1612, 1655, 1661, 1781, 3015, 3018, 3046, 3067, 3077, 3079, 3103, 3113, 3139, 3150, 3174, 3180, 3190, 3512, 3598, 3818
Zero-point energy: 718 kJ/mol
Entropy at 298.15 K (vibrations below 60 cm^-1 counted as 60): 548.6 J/(mol K)
Rotational constants (GHz): 0.713, 0.314, 0.287

**CC#C[C@@H](Cl)CC(F)(F)F, C6H6ClF3**

Harmonic vibrations (cm^-1): 14, 27, 60, 106, 135, 155, 238, 275, 311, 360, 373, 459, 514, 544, 573, 648, 728, 789, 864, 953, 1054, 1056, 1059, 1143, 1178, 1205, 1248, 1287, 1309, 1381, 1408, 1420, 1479, 1490, 1491, 2324, 3053, 3090, 3110, 3129, 3131, 3153
Zero-point energy: 289 kJ/mol
Entropy at 298.15 K (vibrations below 60 cm^-1 counted as 60): 441.1 J/(mol K)
Rotational constants (GHz): 1.188, 0.785, 0.524

**c1cncc(SC[C@@H]2CNCC[C@@H](NC[C@H]3CCCCO3)C2)c1, C18H29N3OS**

Harmonic vibrations (cm^-1): 18, 21, 31, 44, 50, 55, 66, 78, 115, 132, 156, 184, 204, 213, 216, 264, 270, 288, 304, 317, 330, 347, 368, 407, 421, 422, 440, 458, 478, 501, 509, 528, 589, 612, 624, 662, 725, 734, 747, 750, 771, 788, 800, 819, 839, 855, 869, 884, 897, 913, 929, 941, 952, 957, 987, 989, 1005, 1008, 1027, 1034, 1036, 1048, 1054, 1066, 1077, 1086, 1100, 1119, 1131, 1134, 1136, 1147, 1151, 1171, 1177, 1191, 1201, 1215, 1216, 1223, 1239, 1240, 1259, 1265, 1276, 1282, 1290, 1304, 1322, 1332, 1336, 1343, 1351, 1355, 1357, 1369, 1372, 1383, 1387, 1394, 1409, 1411, 1416, 1419, 1434, 1437, 1464, 1482, 1487, 1489, 1494, 1496, 1497, 1501, 1502, 1506, 1507, 1513, 1519, 1610, 1613, 2916, 2943, 2970, 2984, 3003, 3004, 3020, 3028, 3038, 3038, 3038, 3042, 3049, 3050, 3059, 3072, 3078, 3081, 3090, 3096, 3096, 3099, 3109, 3163, 3174, 3189, 3202, 3514, 3541
Zero-point energy: 1208 kJ/mol
Entropy at 298.15 K (vibrations below 60 cm^-1 counted as 60): 651.8 J/(mol K)
Rotational constants (GHz): 0.264, 0.187, 0.133

**c1cncc(SC[C@@H]2CNCC[C@H](NC[C@@H]3CCCCO3)C2)c1, C18H29N3OS**

Harmonic vibrations (cm^-1): 15, 22, 26, 39, 56, 67, 94, 109, 123, 148, 173, 191, 212, 234, 242, 250, 277, 296, 332, 337, 348, 387, 397, 405, 422, 436, 455, 470, 474, 483, 500, 538, 547, 589, 593, 623, 720, 728, 744, 755, 798, 804, 813, 824, 835, 839, 870, 876, 886, 915, 930, 939, 950, 957, 958, 975, 976, 997, 1001, 1034, 1045, 1052, 1054, 1073, 1083, 1089, 1103, 1119, 1125, 1130, 1141, 1144, 1149, 1176, 1179, 1182, 1203, 1207, 1216, 1225, 1238, 1252, 1256, 1264, 1278, 1294, 1295, 1309, 1315, 1328, 1332, 1355, 1364, 1367, 1371, 1375, 1382, 1387, 1389, 1393, 1394, 1414, 1415, 1420, 1428, 1441, 1465, 1472, 1480, 1482, 1487, 1488, 1498, 1504, 1507, 1507, 1509, 1510, 1514, 1606, 1616, 2937, 2947, 2963, 2971, 3003, 3013, 3022, 3024, 3026, 3031, 3033, 3038, 3056, 3076, 3079, 3082, 3084, 3085, 3086, 3090, 3091, 3103, 3115, 3178, 3183, 3199, 3207, 3521, 3539
Zero-point energy: 1209 kJ/mol
Entropy at 298.15 K (vibrations below 60 cm^-1 counted as 60): 640.8 J/(mol K)
Rotational constants (GHz): 0.432, 0.112, 0.094

**NS(=O)(=O)c1c(F)c(NO)cc(F)c1C=O, C7H6F2N2O4S**

Harmonic vibrations (cm^-1): 44, 64, 109, 132, 149, 172, 174, 217, 224, 241, 257, 278, 316, 328, 346, 356, 371, 414, 430, 463, 507, 521, 565, 588, 599, 634, 652, 679, 744, 749, 782, 880, 889, 928, 965, 1010, 1067, 1116, 1138, 1199, 1201, 1248, 1295, 1382, 1410, 1420, 1443, 1472, 1484, 1515, 1547, 1638, 1656, 1748, 3027, 3247, 3515, 3546, 3652, 3813
Zero-point energy: 374 kJ/mol
Entropy at 298.15 K (vibrations below 60 cm^-1 counted as 60): 505.0 J/(mol K)
Rotational constants (GHz): 0.705, 0.409, 0.276

**O=C(Cc1ccc(Cl)cc1)NCCl, C9H9Cl2NO**

Harmonic vibrations (cm^-1): 13, 26, 41, 69, 81, 150, 246, 266, 317, 328, 358, 395, 416, 470, 516, 537, 613, 643, 650, 690, 714, 746, 816, 847, 855, 869, 940, 968, 986, 1037, 1037, 1121, 1122, 1143, 1198, 1202, 1230, 1246, 1280, 1310, 1328, 1341, 1346, 1439, 1467, 1480, 1532, 1547, 1619, 1648, 1767, 3064, 3117, 3126, 3180, 3180, 3203, 3213, 3214, 3620
Zero-point energy: 436 kJ/mol
Entropy at 298.15 K (vibrations below 60 cm^-1 counted as 60): 475.2 J/(mol K)
Rotational constants (GHz): 1.050, 0.284, 0.246